# Bond lengths and angles of CC#CCO[SiH2]c1ccco1 (calculated, isolated molecules, atoms numbered as in the SMILES, hydrogens last)

bond: length (Å)
C1-C2: 1.459
C2#C3: 1.206
C3-C4: 1.464
C4-O5: 1.420
O5-Si6: 1.639
Si6-C7: 1.850
C7:C8: 1.366
C8:C9: 1.427
C9:C10: 1.357
C10:O11: 1.351
O11:C7: 1.377

angle: value (degrees)
C1-C2-C3: 178.8
C2-C3-C4: 177.5
C3-C4-O5: 112.3
C4-O5-Si6: 123.3
O5-Si6-C7: 113.4
Si6-C7-C8: 133.5
Si6-C7-O11: 117.6
C8-C7-O11: 108.7
C7-C8-C9: 107.2
C8-C9-C10: 105.7
C9-C10-O11: 110.9
C10-O11-C7: 107.4